**Geometry (computed, gas phase, Å, at the energy minimum)**

C(=N/c1cccc2nccnc12)/[C@@H]1CCS1, C12H11N3S:

27
C(=N/c1cccc2nccnc12)/[C@@H]1CCS1
H -1.7771 -2.3594 2.9758
H 3.3972 -2.4465 -1.6705
C -0.5826 1.2589 -3.1547
C -1.4340 -1.3922 3.3343
C 0.3041 0.2361 -3.3746
C -0.8641 0.0233 1.6082
C 0.9640 0.3393 -1.0147
C 1.0982 -0.2321 -2.3056
C -2.0421 -0.2030 2.5795
H -1.1922 1.6289 -3.9669
C 2.6867 -1.6460 -1.5060
C 2.5449 -1.0798 -0.2157
S 0.2328 -1.0014 2.6715
H -2.1470 0.6564 3.2409
N -0.0592 2.0597 0.4241
C 0.0319 1.4011 -0.8118
H 3.1352 -1.4524 0.6118
H -2.9984 -0.3897 2.0945
H -1.0072 -0.4456 0.6371
N 1.9838 -1.2432 -2.5358
H -0.4001 2.0041 2.4060
H -1.5028 -1.3545 4.4171
C -0.4110 1.4366 1.4762
H 0.4254 -0.2265 -4.3427
C -0.7059 1.8537 -1.8828
H -1.3855 2.6799 -1.7305
N 1.7050 -0.1058 0.0354

Rotational constants (GHz): 0.823, 0.381, 0.296

C(=N\c1cccc2nccnc12)/[C@@H]1CCS1, C12H11N3S:

27
C(=N\c1cccc2nccnc12)/[C@@H]1CCS1
C 0.7778 0.0551 -3.5602
H -1.4851 0.4681 -0.8795
H 1.4394 1.8947 -4.6582
C -0.5839 0.1970 -2.8696
H 1.6019 1.9789 -2.8825
C -0.2603 -0.5076 2.8707
H 1.5181 -0.4881 -2.9784
H -1.3812 -0.4609 -3.2097
H 2.1963 1.8092 3.1330
C 1.4875 1.1291 2.6824
H -2.5483 -2.6719 3.6912
H 0.6512 -0.4073 -4.5361
N -1.0694 -1.2557 3.6743
C 1.0328 1.5612 -3.7088
S -0.7584 1.9259 -3.5110
H 0.6741 0.4392 4.5521
H 2.1142 1.5982 0.6629
C 0.6553 0.3806 3.4740
C -1.9610 -2.1822 1.6593
C 1.4402 1.0200 1.2788
C 0.5358 0.1903 0.6551
C -0.5409 0.2492 -1.3811
N 0.5524 0.1075 -0.7470
H -2.6522 -2.8790 1.2016
C -1.8982 -2.0690 3.0695
N -1.2033 -1.4721 0.8603
C -0.3349 -0.6104 1.4567

Rotational constants (GHz): 1.062, 0.262, 0.225

C(=N/c1cccc2ncncc12)/[C@@H]1CCCCCS1, C15H17N3S:

36
C(=N/c1cccc2ncncc12)/[C@@H]1CCCCCS1
C -1.7390 -0.9044 -2.3763
H -2.3449 -1.5805 0.8969
C -0.8111 -1.1110 -3.4203
C 1.8029 2.2836 0.8442
C 0.7192 -0.4723 1.2669
H -1.5877 2.3421 1.7875
C 0.4637 2.8346 1.3401
C 0.4240 -1.9414 1.3533
H 1.5102 -2.9110 -1.7057
H -4.5933 0.5429 -1.8054
H 0.6072 3.2390 2.3446
C 2.1842 -0.1719 1.5750
C 0.6056 -2.3471 -1.8849
H 2.4638 3.1383 0.6942
H -0.9693 1.5317 0.3574
C -3.6944 -0.0292 -1.6170
H 2.7729 -0.5381 0.7284
H 0.6040 -2.4120 2.3193
H 2.4970 -0.7475 2.4499
N -3.5612 -0.5027 -0.3496
S -0.4590 0.3753 2.3718
H 1.0491 -1.9894 -3.9600
H 0.1692 3.6719 0.7015
H 0.4781 -0.1270 0.2617
C -0.7057 1.8607 1.3652
N -0.0144 -2.6946 0.4247
N -2.8732 -0.1887 -2.6243
C -2.4692 -1.1915 -0.1053
H -1.0319 -0.7006 -4.3943
H 2.1926 1.5697 2.8323
C 0.3335 -1.8231 -3.1669
H 1.6818 1.8235 -0.1415
C -1.4806 -1.4287 -1.0894
C 2.4840 1.3076 1.8143
C -0.2740 -2.1443 -0.8476
H 3.5659 1.4361 1.7592

Rotational constants (GHz): 0.524, 0.279, 0.246

C(=N\c1cccc2ncncc12)/[C@@H]1CCCCCS1, C15H17N3S:

36
C(=N\c1cccc2ncncc12)/[C@@H]1CCCCCS1
C 3.5635 -0.2739 -1.8086
C -1.3155 0.7930 2.2950
C -1.7032 -0.6850 2.1994
H 1.4718 0.2017 -4.4307
C 1.8166 0.1322 -3.4086
H -3.4324 -2.1013 0.2365
H -1.3765 -1.1479 3.1317
C 3.1507 -0.2122 0.5547
H -0.3335 2.1845 -0.7922
N 0.4082 0.4358 0.0321
H 3.8463 -0.3395 -3.9384
H 6.2390 -0.8997 -0.0736
C 1.2955 0.2698 -1.0480
H 2.4875 -0.0857 1.4013
N 4.8675 -0.5751 -1.5498
H -1.1360 -1.1722 1.4054
H -3.4939 -1.8276 2.5798
H -2.0233 -0.3931 -0.6255
H -0.2771 0.8625 2.6280
H -0.1415 0.5697 -2.5905
S -3.0321 1.6099 0.1636
C 0.8939 0.3547 -2.3617
C 5.2046 -0.6659 -0.2875
C -3.2073 -0.9291 2.0317
H -1.3767 2.7092 1.3390
H -1.9320 1.2551 3.0689
C -1.4312 1.6575 1.0435
C 2.6460 -0.0693 -0.7573
N 4.4068 -0.5060 0.8022
H -3.7518 -0.1027 2.4925
H -4.7623 -1.0034 0.5529
C -3.6756 -1.0946 0.5873
C -3.0516 -0.1123 -0.3964
C 3.1284 -0.1698 -3.1500
C -0.3733 1.4413 0.0107
H -3.5999 -0.1105 -1.3376

Rotational constants (GHz): 0.730, 0.183, 0.163

C(=N\c1ccccc1)/C1CC1, C10H11N:

22
C(=N\c1ccccc1)/C1CC1
C -1.3161 1.6195 2.8770
H 0.8814 -1.1623 -3.2305
C 0.9988 -2.9240 -1.8958
N 0.8786 -0.1598 0.5095
H -2.0942 3.3147 0.0511
C -1.9445 2.5466 2.0496
H 2.5264 -1.9424 -3.1716
C -0.7010 1.6923 0.1682
H -1.5511 1.5905 3.9317
H 1.5644 -3.8389 -1.8184
C 1.5685 -1.8019 -2.6966
H -0.4340 1.7384 -0.8788
H -0.3494 -0.6529 -1.0835
H 0.1279 0.0236 2.9914
C 1.5590 -1.7122 -1.1869
C -1.6272 2.5848 0.6973
C -0.0824 0.7531 0.9948
C -0.3790 0.7374 2.3579
H -2.6638 3.2410 2.4592
H 2.4996 -1.8198 -0.6693
H -0.0739 -3.0464 -1.8874
C 0.6121 -0.7813 -0.5690

Rotational constants (GHz): 3.700, 0.491, 0.454

C(=N/c1ccccc1)/[C@@H]1C[C@@H]2CSCN[C@@H]2CO1, C14H18N2OS:

36
C(=N/c1ccccc1)/[C@@H]1C[C@@H]2CSCN[C@@H]2CO1
H 0.1133 0.8938 0.9784
C -1.5097 -2.3839 -0.1472
C 1.4159 -1.1488 -0.2429
H -0.9217 -0.0404 2.0469
H 0.7849 -4.0065 1.5819
H -2.1464 3.0205 -0.4325
H 1.0741 -1.2928 1.8395
H 1.1781 5.2319 1.1341
C 0.7919 4.4302 0.5216
H -1.6467 -0.4271 -2.1135
H 0.7027 -3.6935 -1.3123
C 0.4549 -1.2496 0.9392
H 1.8333 1.9693 -1.5779
C -1.6156 -0.0210 0.0508
C -1.2738 0.3036 -1.3970
N -0.6783 1.3153 -1.8853
C -0.2048 2.3511 -1.0511
H 2.0271 -0.2516 -0.1476
C -0.4620 -0.0285 1.0563
O -2.3298 -1.2492 0.0913
N 0.2965 -3.7784 0.7258
H -0.9307 -2.5838 1.8678
H 2.7281 3.7872 -0.1498
H 0.8947 -1.0842 -1.1991
C 1.6618 3.6168 -0.1990
S 2.5514 -2.5549 -0.3026
C 1.2346 -3.8138 -0.3697
H -2.3417 0.7240 0.3791
C -1.0799 3.1812 -0.3516
H 1.7343 -4.7793 -0.3856
H -1.0798 -2.3374 -1.1540
C -0.5789 4.2159 0.4307
H -1.2636 4.8556 0.9697
C -0.4178 -2.5143 0.9057
H -2.1647 -3.2501 -0.1035
C 1.1681 2.5927 -0.9964

Rotational constants (GHz): 0.720, 0.248, 0.211